Computed forces (±0.00018 hartree/bohr), one bond to hydrogen stretched or pressed. Atoms in the order of the SMILES, hydrogens last

| molecule | bond | relaxed length (bohr) | length (bohr) | force on H, away from its neighbour (hartree/bohr) | energy above the relaxed shape (hartree) |
| --- | --- | --- | --- | --- | --- |
| C[S@@](=O)[C@@H](N)C[Si](C)(C)C | C1–H11 | 2.053 | 1.806 | 0.1270 | 0.0138 |
| NC[C@@H]1CC[C@@H](C=O)C1=O | N1–H12 | 1.912 | 2.294 | -0.0923 | 0.0218 |